Effects of one substituent (computed, isolated molecules, 298.15 K, ±2 kJ/mol)

**Bond dissociation enthalpy**

substituent: molecule | product | bond dissociation enthalpy (kJ/mol)
vinyl: C=CC(CC)NC(=O)c1ccccc1 | C=C[CH]CC + [NH]C(=O)c1ccccc1 | 338
ethynyl: C#CC(CC)NC(=O)c1ccccc1 | C#C[CH]CC + [NH]C(=O)c1ccccc1 | 346
phenyl: CCC(NC(=O)c1ccccc1)c1ccccc1 | CC[CH]c1ccccc1 + [NH]C(=O)c1ccccc1 | 348
cyano: CCC(C#N)NC(=O)c1ccccc1 | CC[CH]C#N + [NH]C(=O)c1ccccc1 | 353
formyl: CCC(C=O)NC(=O)c1ccccc1 | CC[CH]C=O + [NH]C(=O)c1ccccc1 | 365
acetyl: CCC(NC(=O)c1ccccc1)C(C)=O | CC[CH]C(C)=O + [NH]C(=O)c1ccccc1 | 373
carboxy: CCC(NC(=O)c1ccccc1)C(=O)O | CC[CH]C(=O)O + [NH]C(=O)c1ccccc1 | 375
methylthio: CCC(NC(=O)c1ccccc1)SC | CC[CH]SC + [NH]C(=O)c1ccccc1 | 377
methoxycarbonyl: CCC(NC(=O)c1ccccc1)C(=O)OC | CC[CH]C(=O)OC + [NH]C(=O)c1ccccc1 | 377
mercapto: CCC(S)NC(=O)c1ccccc1 | CC[CH]S + [NH]C(=O)c1ccccc1 | 379
dimethylamino: CCC(NC(=O)c1ccccc1)N(C)C | CC[CH]N(C)C + [NH]C(=O)c1ccccc1 | 379
carbamoyl: CCC(NC(=O)c1ccccc1)C(N)=O | CC[CH]C(N)=O + [NH]C(=O)c1ccccc1 | 385
amino: CCC(N)NC(=O)c1ccccc1 | CC[CH]N + [NH]C(=O)c1ccccc1 | 386
acetamido: CCC(NC(C)=O)NC(=O)c1ccccc1 | CC[CH]NC(C)=O + [NH]C(=O)c1ccccc1 | 387
nitro: CCC(NC(=O)c1ccccc1)[N+](=O)[O-] | CC[CH][N+](=O)[O-] + [NH]C(=O)c1ccccc1 | 390
cyclopropyl: CCC(NC(=O)c1ccccc1)C1CC1 | CC[CH]C1CC1 + [NH]C(=O)c1ccccc1 | 391
chloro: CCC(Cl)NC(=O)c1ccccc1 | CC[CH]Cl + [NH]C(=O)c1ccccc1 | 392
ethyl: CCC(CC)NC(=O)c1ccccc1 | CC[CH]CC + [NH]C(=O)c1ccccc1 | 396
H: CCCNC(=O)c1ccccc1 | [CH2]CC + [NH]C(=O)c1ccccc1 | 396
methyl: CCC(C)NC(=O)c1ccccc1 | C[CH]CC + [NH]C(=O)c1ccccc1 | 397
isopropyl: CCC(NC(=O)c1ccccc1)C(C)C | CC[CH]C(C)C + [NH]C(=O)c1ccccc1 | 397
bromo: CCC(Br)NC(=O)c1ccccc1 | CC[CH]Br + [NH]C(=O)c1ccccc1 | 397
trifluoromethyl: CCC(NC(=O)c1ccccc1)C(F)(F)F | CC[CH]C(F)(F)F + [NH]C(=O)c1ccccc1 | 398
tert-butyl: CCC(NC(=O)c1ccccc1)C(C)(C)C | CC[CH]C(C)(C)C + [NH]C(=O)c1ccccc1 | 398
methoxy: CCC(NC(=O)c1ccccc1)OC | CC[CH]OC + [NH]C(=O)c1ccccc1 | 401
hydroxymethyl: CCC(CO)NC(=O)c1ccccc1 | CC[CH]CO + [NH]C(=O)c1ccccc1 | 405
acetoxy: CCC(NC(=O)c1ccccc1)OC(C)=O | CC[CH]OC(C)=O + [NH]C(=O)c1ccccc1 | 406
aminomethyl: CCC(CN)NC(=O)c1ccccc1 | CC[CH]CN + [NH]C(=O)c1ccccc1 | 407
methylsulfonyl: CCC(NC(=O)c1ccccc1)S(C)(=O)=O | CC[CH]S(C)(=O)=O + [NH]C(=O)c1ccccc1 | 408
hydroxy: CCC(O)NC(=O)c1ccccc1 | CC[CH]O + [NH]C(=O)c1ccccc1 | 412
fluoro: CCC(F)NC(=O)c1ccccc1 | CC[CH]F + [NH]C(=O)c1ccccc1 | 417

substituent: molecule | product | bond dissociation enthalpy (kJ/mol)
vinyl: C=CCCc1cccc(C(C)C)c1 | C=C[CH]Cc1cccc(C(C)C)c1 + [H] | 357
ethynyl: C#CCCc1cccc(C(C)C)c1 | C#C[CH]Cc1cccc(C(C)C)c1 + [H] | 374
phenyl: CC(C)c1cccc(CCc2ccccc2)c1 | CC(C)c1cccc(C[CH]c2ccccc2)c1 + [H] | 375
formyl: CC(C)c1cccc(CCC=O)c1 | CC(C)c1cccc(C[CH]C=O)c1 + [H] | 378
acetyl: CC(=O)CCc1cccc(C(C)C)c1 | CC(=O)[CH]Cc1cccc(C(C)C)c1 + [H] | 384
dimethylamino: CC(C)c1cccc(CCN(C)C)c1 | CC(C)c1cccc(C[CH]N(C)C)c1 + [H] | 384
amino: CC(C)c1cccc(CCN)c1 | CC(C)c1cccc(C[CH]N)c1 + [H] | 385
acetamido: CC(=O)NCCc1cccc(C(C)C)c1 | CC(=O)N[CH]Cc1cccc(C(C)C)c1 + [H] | 392
cyano: CC(C)c1cccc(CCC#N)c1 | CC(C)c1cccc(C[CH]C#N)c1 + [H] | 392
methylthio: CSCCc1cccc(C(C)C)c1 | CS[CH]Cc1cccc(C(C)C)c1 + [H] | 392
mercapto: CC(C)c1cccc(CCS)c1 | CC(C)c1cccc(C[CH]S)c1 + [H] | 394
carboxy: CC(C)c1cccc(CCC(=O)O)c1 | CC(C)c1cccc(C[CH]C(=O)O)c1 + [H] | 394
carbamoyl: CC(C)c1cccc(CCC(N)=O)c1 | CC(C)c1cccc(C[CH]C(N)=O)c1 + [H] | 396
methoxycarbonyl: COC(=O)CCc1cccc(C(C)C)c1 | COC(=O)[CH]Cc1cccc(C(C)C)c1 + [H] | 396
methoxy: COCCc1cccc(C(C)C)c1 | CO[CH]Cc1cccc(C(C)C)c1 + [H] | 399
hydroxy: CC(C)c1cccc(CCO)c1 | CC(C)c1cccc(C[CH]O)c1 + [H] | 399
nitro: CC(C)c1cccc(CC[N+](=O)[O-])c1 | CC(C)c1cccc(C[CH][N+](=O)[O-])c1 + [H] | 406
cyclopropyl: CC(C)c1cccc(CCC2CC2)c1 | CC(C)c1cccc(C[CH]C2CC2)c1 + [H] | 407
chloro: CC(C)c1cccc(CCCl)c1 | CC(C)c1cccc(C[CH]Cl)c1 + [H] | 411
acetoxy: CC(=O)OCCc1cccc(C(C)C)c1 | CC(=O)O[CH]Cc1cccc(C(C)C)c1 + [H] | 413
methyl: CCCc1cccc(C(C)C)c1 | C[CH]Cc1cccc(C(C)C)c1 + [H] | 414
benzyl: CC(C)c1cccc(CCCc2ccccc2)c1 | CC(C)c1cccc(C[CH]Cc2ccccc2)c1 + [H] | 415
aminomethyl: CC(C)c1cccc(CCCN)c1 | CC(C)c1cccc(C[CH]CN)c1 + [H] | 415
bromo: CC(C)c1cccc(CCBr)c1 | CC(C)c1cccc(C[CH]Br)c1 + [H] | 415
isopropyl: CC(C)CCc1cccc(C(C)C)c1 | CC(C)[CH]Cc1cccc(C(C)C)c1 + [H] | 416
ethyl: CCCCc1cccc(C(C)C)c1 | CC[CH]Cc1cccc(C(C)C)c1 + [H] | 416
hydroxymethyl: CC(C)c1cccc(CCCO)c1 | CC(C)c1cccc(C[CH]CO)c1 + [H] | 416
tert-butyl: CC(C)c1cccc(CCC(C)(C)C)c1 | CC(C)c1cccc(C[CH]C(C)(C)C)c1 + [H] | 416
fluoro: CC(C)c1cccc(CCF)c1 | CC(C)c1cccc(C[CH]F)c1 + [H] | 418
methylsulfonyl: CC(C)c1cccc(CCS(C)(=O)=O)c1 | CC(C)c1cccc(C[CH]S(C)(=O)=O)c1 + [H] | 419
H: CCc1cccc(C(C)C)c1 | [CH2]Cc1cccc(C(C)C)c1 + [H] | 426
trifluoromethyl: CC(C)c1cccc(CCC(F)(F)F)c1 | CC(C)c1cccc(C[CH]C(F)(F)F)c1 + [H] | 429

**Esterification with methanol with CO**

substituent: molecule | product | reaction enthalpy (kJ/mol)
bromo: O=C(O)N(F)Br | COC(=O)N(F)Br + O | -24
ethynyl: C#CN(F)C(=O)O | C#CN(F)C(=O)OC + O | -24
2-hydroxyethyl: O=C(O)N(F)CCO | COC(=O)N(F)CCO + O | -22
H: O=C(O)NF | COC(=O)NF + O | -21
2-furyl: O=C(O)N(F)c1ccco1 | COC(=O)N(F)c1ccco1 + O | -19
methylsulfonyl: CS(=O)(=O)N(F)C(=O)O | COC(=O)N(F)S(C)(=O)=O + O | -15
methoxycarbonyl: COC(=O)N(F)C(=O)O | COC(=O)N(F)C(=O)OC + O | -2